**Isomers, computed (gas phase, 298.15 K, from a machine-learned potential, ±0.4 kcal/mol)**

**C7H17NO2S**

isomer: ΔH relative to the lowest isomer listed (kcal/mol)
C[C@H](CCS(C)(=O)=O)N(C)C: 2.0
C[C@H](CCN(C)C)S(C)(=O)=O: 1.1
CN(C)CC(C)(C)S(C)(=O)=O: 0.0

**C14H23N5O2**

CC(C)(C)[C@H]1CC[C@H](C(=O)Nc2nnn[nH]2)[C@@H]2OCC[C@H]21: 6.6
CC(C)(C)[C@H]1CC[C@@H](C(=O)Nc2nnn[nH]2)[C@H]2OCC[C@H]21: 2.5
CC(C)(C)[C@H]1CC[C@H](C(=O)Nc2nnn[nH]2)[C@H]2OCC[C@@H]21: 0.0
CC(C)(C)[C@H]1CC[C@H](C(=O)Nc2nnn[nH]2)[C@H]2OCC[C@H]21: 0.0